Vibrations of C/N=C(\CC(C)C)OC, C7H15NO (computed, isolated molecules, harmonic):

Vibrational wavenumbers, cm⁻¹: 52, 67, 103, 137, 194, 205, 233, 241, 261, 286, 322, 350, 387, 430, 480, 614, 697, 842, 845, 888, 934, 976, 981, 1036, 1099, 1133, 1139, 1155, 1165, 1185, 1204, 1229, 1244, 1296, 1345, 1374, 1390, 1409, 1425, 1447, 1476, 1486, 1488, 1493, 1499, 1504, 1509, 1511, 1515, 1521, 1738, 3017, 3027, 3030, 3034, 3054, 3054, 3085, 3099, 3102, 3105, 3108, 3111, 3116, 3130, 3165
Zero-point energy: 5.875 eV
Entropy at 298.15 K (vibrations below 60 cm^-1 counted as 60): 432.4 J/(mol K)
Rotational constants (GHz): 2.211, 1.085, 0.852